**Effects of one substituent, calculated (isolated molecules, 298.15 K, machine-learned potential, ±2 kJ/mol)**

Bond dissociation enthalpy

substituent: molecule; product; bond dissociation enthalpy (kJ/mol)
- acetamido: C=C(C)CC(NC(C)=O)OC(C)=O; C=C(C)[CH]C(NC(C)=O)OC(C)=O + [H]; 366
- H: C=C(C)CCOC(C)=O; C=C(C)[CH]COC(C)=O + [H]; 370
- isopropyl: C=C(C)CC(OC(C)=O)C(C)C; C=C(C)[CH]C(OC(C)=O)C(C)C + [H]; 372
- 4-methoxyphenyl: C=C(C)CC(OC(C)=O)c1ccc(OC)cc1; C=C(C)[CH]C(OC(C)=O)c1ccc(OC)cc1 + [H]; 372
- methyl: C=C(C)CC(C)OC(C)=O; C=C(C)[CH]C(C)OC(C)=O + [H]; 373
- aminomethyl: C=C(C)CC(CN)OC(C)=O; C=C(C)[CH]C(CN)OC(C)=O + [H]; 373
- 2-furyl: C=C(C)CC(OC(C)=O)c1ccco1; C=C(C)[CH]C(OC(C)=O)c1ccco1 + [H]; 373

- formyl: Nc1cccc(C(=O)NCC=O)c1; Nc1cccc(C(=O)N[CH]C=O)c1 + [H]; 332
- vinyl: C=CCNC(=O)c1cccc(N)c1; C=C[CH]NC(=O)c1cccc(N)c1 + [H]; 332
- ethynyl: C#CCNC(=O)c1cccc(N)c1; C#C[CH]NC(=O)c1cccc(N)c1 + [H]; 342
- phenyl: Nc1cccc(C(=O)NCc2ccccc2)c1; Nc1cccc(C(=O)N[CH]c2ccccc2)c1 + [H]; 342
- carboxy: Nc1cccc(C(=O)NCC(=O)O)c1; Nc1cccc(C(=O)N[CH]C(=O)O)c1 + [H]; 348
- methoxycarbonyl: COC(=O)CNC(=O)c1cccc(N)c1; COC(=O)[CH]NC(=O)c1cccc(N)c1 + [H]; 350
- cyano: N#CCNC(=O)c1cccc(N)c1; N#C[CH]NC(=O)c1cccc(N)c1 + [H]; 351
- carbamoyl: NC(=O)CNC(=O)c1cccc(N)c1; NC(=O)[CH]NC(=O)c1cccc(N)c1 + [H]; 354
- nitro: Nc1cccc(C(=O)NC[N+](=O)[O-])c1; Nc1cccc(C(=O)N[CH][N+](=O)[O-])c1 + [H]; 365
- acetamido: CC(=O)NCNC(=O)c1cccc(N)c1; CC(=O)N[CH]NC(=O)c1cccc(N)c1 + [H]; 382
- methylthio: CSCNC(=O)c1cccc(N)c1; CS[CH]NC(=O)c1cccc(N)c1 + [H]; 382
- aminomethyl: NCCNC(=O)c1cccc(N)c1; NC[CH]NC(=O)c1cccc(N)c1 + [H]; 384
- mercapto: Nc1cccc(C(=O)NCS)c1; Nc1cccc(C(=O)N[CH]S)c1 + [H]; 384
- methyl: CCNC(=O)c1cccc(N)c1; C[CH]NC(=O)c1cccc(N)c1 + [H]; 386
- dimethylamino: CN(C)CNC(=O)c1cccc(N)c1; CN(C)[CH]NC(=O)c1cccc(N)c1 + [H]; 387
- hydroxy: Nc1cccc(C(=O)NCO)c1; Nc1cccc(C(=O)N[CH]O)c1 + [H]; 387
- cyclopropyl: Nc1cccc(C(=O)NCC2CC2)c1; Nc1cccc(C(=O)N[CH]C2CC2)c1 + [H]; 388
- ethyl: CCCNC(=O)c1cccc(N)c1; CC[CH]NC(=O)c1cccc(N)c1 + [H]; 388
- methylsulfonyl: CS(=O)(=O)CNC(=O)c1cccc(N)c1; CS(=O)(=O)[CH]NC(=O)c1cccc(N)c1 + [H]; 389
- benzyl: Nc1cccc(C(=O)NCCc2ccccc2)c1; Nc1cccc(C(=O)N[CH]Cc2ccccc2)c1 + [H]; 389
- hydroxymethyl: Nc1cccc(C(=O)NCCO)c1; Nc1cccc(C(=O)N[CH]CO)c1 + [H]; 389
- H: CNC(=O)c1cccc(N)c1; [CH2]NC(=O)c1cccc(N)c1 + [H]; 390
- amino: NCNC(=O)c1cccc(N)c1; N[CH]NC(=O)c1cccc(N)c1 + [H]; 390
- tert-butyl: CC(C)(C)CNC(=O)c1cccc(N)c1; CC(C)(C)[CH]NC(=O)c1cccc(N)c1 + [H]; 393
- trifluoromethyl: Nc1cccc(C(=O)NCC(F)(F)F)c1; Nc1cccc(C(=O)N[CH]C(F)(F)F)c1 + [H]; 393
- isopropyl: CC(C)CNC(=O)c1cccc(N)c1; CC(C)[CH]NC(=O)c1cccc(N)c1 + [H]; 394
- methoxy: COCNC(=O)c1cccc(N)c1; CO[CH]NC(=O)c1cccc(N)c1 + [H]; 394
- chloro: Nc1cccc(C(=O)NCCl)c1; Nc1cccc(C(=O)N[CH]Cl)c1 + [H]; 395
- bromo: Nc1cccc(C(=O)NCBr)c1; Nc1cccc(C(=O)N[CH]Br)c1 + [H]; 399
- acetoxy: CC(=O)OCNC(=O)c1cccc(N)c1; CC(=O)O[CH]NC(=O)c1cccc(N)c1 + [H]; 411
- fluoro: Nc1cccc(C(=O)NCF)c1; Nc1cccc(C(=O)N[CH]F)c1 + [H]; 412

Loss of hydrogen from the alcohol

substituent: molecule; product; reaction enthalpy (kJ/mol)
- chloro: OC(Cl)CS; O=C(Cl)CS + [H][H]; 64
- ethyl: CCC(O)CS; CCC(=O)CS + [H][H]; 67
- aminomethyl: NCC(O)CS; NCC(=O)CS + [H][H]; 70
- benzyl: OC(CS)Cc1ccccc1; O=C(CS)Cc1ccccc1 + [H][H]; 71
- carboxymethyl: O=C(O)CC(O)CS; O=C(O)CC(=O)CS + [H][H]; 76
- methoxymethyl: COCC(O)CS; COCC(=O)CS + [H][H]; 76
- propargyl: C#CCC(O)CS; C#CCC(=O)CS + [H][H]; 77
- trimethylsilyl: C[Si](C)(C)C(O)CS; C[Si](C)(C)C(=O)CS + [H][H]; 77
- 2-oxopropyl: CC(=O)CC(O)CS; CC(=O)CC(=O)CS + [H][H]; 78
- H: OCCS; O=CCS + [H][H]; 80
- chloromethyl: OC(CS)CCl; O=C(CS)CCl + [H][H]; 82
- carboxy: O=C(O)C(O)CS; O=C(O)C(=O)CS + [H][H]; 86